# Calculated isomers (isolated molecules, 298.15 K)

## C8H19NO2Si (±2 kJ/mol)

isomer,relative enthalpy (kJ/mol)
CC(C)N[C@H](C(=O)O)[Si](C)(C)C,0.0
CC(=O)NC[C@H](CO)[Si](C)(C)C,8.4
CC(=O)O[C@H](CN)C[Si](C)(C)C,15.9
CC(=O)OC[C@H](CN)[Si](C)(C)C,26.4
C[Si](C)(C)CC(=O)C[C@H](O)CN,43.0
COC(=O)C[C@H](CN)[Si](C)(C)C,43.6
C[Si](C)(C)CN(C=O)CCCO,67.9
COCN(C)C(=O)C[Si](C)(C)C,70.1
C[Si](C)(C)[C@H](O)CC(=O)CCN,79.8
CO/C(C[Si](C)(C)C)=N/CCO,104.5
COCCN(C=O)C[Si](C)(C)C,107.5
COC/N=C(\C[Si](C)(C)C)OC,144.0

## C12H11ClO3 (±1.1 kJ/mol)

isomer,relative enthalpy (kJ/mol)
CC(=O)/C=C/C(=O)OCc1ccc(Cl)cc1,0.0
CC(=O)/C=C\C(=O)OCc1ccc(Cl)cc1,14.4

## C9H16N2OS (±1 kJ/mol)

isomer,relative enthalpy (kJ/mol)
O/N=C/[C@H]1CN[C@H]2SCCC[C@H]2C1,0.0
O/N=C/[C@H]1CN[C@@H]2SCCC[C@H]2C1,0.4
O/N=C\[C@H]1CN[C@H]2SCCC[C@H]2C1,2.3
O/N=C/[C@H]1CN[C@H]2SCCC[C@@H]2C1,2.4

## C4H5F3N2O4 (±2 kJ/mol)

isomer,relative enthalpy (kJ/mol)
NC(=O)[C@H](NOC(F)(F)F)C(=O)O,0.0
CC(=O)NN(OC(F)(F)F)C(=O)O,95.1

## C9H16N2O (±2 kJ/mol)

isomer,relative enthalpy (kJ/mol)
NC(=O)[C@]12CCCC[C@H]1CCN2,0.0
NC(=O)[C@H]1CC[C@H]2NCCC[C@@H]21,21.9
C[C@]1(C(N)=O)CCC[C@H]2C[C@]21N,79.0
C=C[C@H]1CNC[C@@H](NC(C)=O)C1,98.9
C[C@H]1C[C@@H]2NC[C@H]3NCO[C@]32C1,114.7
C1CN[C@H]2CN[C@@H]3CCO[C@@]32C1,127.0
COc1cc(N)c(C(C)(C)C)[nH]1,145.0
CC(=O)N[C@@H]1[C@H]2CCNCC[C@H]21,145.6
C1C[C@H]2CN[C@@H]3CCOC[C@]23N1,145.8
CCOCC(C)(C)c1cn[nH]c1,162.7
CC(C)(C)C(C)(C)c1ncon1,164.9
O/N=C/[C@H]1CCC[C@H]2CCN[C@@H]21,235.2

## C3H5BrN2O (±0.7 kJ/mol)

isomer,relative enthalpy (kJ/mol)
NC(=O)C/N=C\Br,0.0
NC(=O)C/N=C/Br,13.5

## C11H12N4O (±1.1 kJ/mol)

isomer,relative enthalpy (kJ/mol)
O/N=C\c1nc(CCc2ccncc2)c[nH]1,0.0
O/N=C/c1nc(CCc2ccncc2)c[nH]1,4.6

## C11H10FNO3 (±3 kJ/mol)

isomer,relative enthalpy (kJ/mol)
O=C1NC(=O)[C@H](c2ccc(F)cc2)[C@H]1CO,0.0
O=C1NC(=O)[C@H](Oc2ccccc2)[C@H]1CF,47.7
CO[C@H]1C(=O)NC(=O)[C@@H]1c1ccc(F)cc1,55.4